## Conformers (computed, isolated molecules, atoms numbered as in the SMILES, hydrogens last, machine-learned potential, ±0.1 kcal/mol)

### S[C@@H]1C[C@H]1c1ccccc1

conformer,shape,ΔE (kcal/mol)
1,H11-S1-C2-C3 -75°; C3-C4-C5-C6 -52°,0.00
2,H11-S1-C2-C3 144°; C3-C4-C5-C6 -52°,0.06
3,H11-S1-C2-C3 37°; C3-C4-C5-C6 127°,2.21

### S[C@@H]1C[C@@H]1c1ccco1

conformer,shape,ΔE (kcal/mol)
1,H10-S1-C2-C3 139°; C3-C4-C5-C6 30°,0.00
2,H10-S1-C2-C3 136°; C3-C4-C5-C6 -171°,0.57
3,H10-S1-C2-C3 -72°; C3-C4-C5-C6 29°,0.77

### S[C@@H]1C[C@H]1c1ccco1

conformer,shape,ΔE (kcal/mol)
1,H10-S1-C2-C3 145°; C3-C4-C5-C6 -151°,0.00
2,H10-S1-C2-C3 144°; C3-C4-C5-C6 -17°,0.42
3,H10-S1-C2-C3 -73°; C3-C4-C5-C6 90°,1.13
4,H10-S1-C2-C3 -73°; C3-C4-C5-C6 151°,1.93
5,H10-S1-C2-C3 -74°; C3-C4-C5-C6 -85°,2.29

### [SiH3][C@@H]1C[C@@H]1[C@@H]1CO1

conformer,shape,ΔE (kcal/mol)
1,C3-C4-C5-C6 43°,0.00
2,C3-C4-C5-C6 172°,0.71
3,C3-C4-C5-C6 -13°,2.28

### [SiH3][C@@H]1C[C@@H]1Cc1ccccc1

conformer,shape,ΔE (kcal/mol)
1,C3-C4-C5-C6 -152°; C4-C5-C6-C7 113°,0.00
2,C3-C4-C5-C6 -158°; C4-C5-C6-C7 -77°,0.03
3,C3-C4-C5-C6 86°; C4-C5-C6-C7 84°,0.13
4,C3-C4-C5-C6 88°; C4-C5-C6-C7 96°,0.15

### [SiH3][C@@H]1C[C@H]1Cc1ccccc1

conformer,shape,ΔE (kcal/mol)
1,C3-C4-C5-C6 152°; C4-C5-C6-C7 82°,0.00
2,C3-C4-C5-C6 157°; C4-C5-C6-C7 -80°,0.07
3,C3-C4-C5-C6 -85°; C4-C5-C6-C7 -84°,0.14
4,C3-C4-C5-C6 158°; C4-C5-C6-C7 -18°,0.32